# Computed isomers (isolated molecules, 298.15 K, from a machine-learned potential, ±0.3 kcal/mol)

## C8H14

| isomer | enthalpy above the lowest of these (kcal/mol) |
| --- | --- |
| C=CC1CCCCC1 | 0.0 |
| C=CCC1CCCC1 | 6.0 |
| C=C[C@H]1C[C@H]1C(C)C | 22.6 |
| C=CC[C@H]1C[C@@H]1CC | 24.6 |
| C[C@H]1C[C@@H]1C1CCC1 | 28.8 |
| CC[C@H]1C[C@@H]1C1CC1 | 31.0 |

## C8H15F3OSi

| isomer | enthalpy above the lowest of these (kcal/mol) |
| --- | --- |
| CC[Si](C)(C)[C@H]1C[C@@H]1OC(F)(F)F | 0.0 |
| CC[Si](C)(C)[C@H]1C[C@H]1OC(F)(F)F | 0.0 |